Bonds broken and formed (computed, gas phase, 298.15 K, bond dissociation enthalpies in kJ/mol, ±1.8 kJ/mol)

[N-]=[N+]=CC(=O)CCCl + hydrogen fluoride, F -> FCCCl + [N-]=[N+]=CC=O: ΔH 81.1 kJ/mol
  broken: C-C in [N-]=[N+]=CC(=O)CCCl 346.9, F-H in hydrogen fluoride, F 570.3
  formed: C-F in FCCCl 465.4, C-H in [N-]=[N+]=CC=O 370.7

OC(Cl)Br + hydrogen fluoride, F -> OC(F)Br + hydrogen chloride, Cl: ΔH -11.3 kJ/mol
  broken: C-Cl in OC(Cl)Br 331.5, F-H in hydrogen fluoride, F 570.3
  formed: C-F in OC(F)Br 482.0, Cl-H in hydrogen chloride, Cl 431.1